Geometry and vibrations, computed (isolated molecules, Å, at the energy minimum):

**C1N[C@H]2O[C@@H](CSc3nnon3)CC[C@@H]2O1, C8H12N4O3S**

28
C1N[C@H]2O[C@@H](CSc3nnon3)CC[C@@H]2O1
H 2.0063 -3.5425 2.3403
N 1.9867 -1.5921 1.5517
O -1.8271 4.5377 -0.2199
C 1.3564 -2.6714 2.3011
C -1.1264 -0.7302 -1.0374
O 0.0955 -3.0187 1.6614
H 1.1145 -2.3401 3.3090
C -1.3696 -1.7392 0.0979
N 0.2642 4.9636 -0.4189
H -0.5479 0.9885 0.1222
H -1.8719 -1.2612 0.9411
H -0.6608 1.5326 -2.3879
H 0.2822 -0.4231 1.6839
C 0.0025 -2.1957 0.5179
C 0.2363 1.2045 -1.8672
S 1.2372 2.6580 -1.4721
H 2.5641 -1.9863 0.8161
C 0.8295 -0.9943 0.9200
C -0.0162 3.6773 -0.8601
H 0.5025 -2.6687 -0.3396
H -1.9970 -2.5592 -0.2472
H 0.8503 0.6193 -2.5511
H -2.0593 -0.2401 -1.3179
N -1.2824 3.3965 -0.7447
C -0.1136 0.3576 -0.6624
O 1.1198 -0.1801 -0.1750
N -0.8198 5.4678 -0.0421
H -0.7558 -1.2602 -1.9193

Vibrational wavenumbers, cm⁻¹: 26, 37, 59, 89, 114, 128, 212, 223, 249, 263, 280, 362, 385, 408, 452, 455, 506, 511, 570, 637, 663, 710, 731, 732, 764, 837, 857, 883, 899, 922, 927, 960, 989, 1020, 1042, 1048, 1050, 1083, 1114, 1125, 1151, 1170, 1179, 1194, 1207, 1230, 1238, 1248, 1270, 1288, 1310, 1339, 1349, 1370, 1384, 1396, 1403, 1418, 1429, 1435, 1446, 1473, 1483, 1508, 1524, 1541, 2962, 2977, 3010, 3033, 3052, 3070, 3073, 3093, 3110, 3124, 3137, 3497
Zero-point energy: 137.9 kcal/mol
Entropy at 298.15 K (vibrations below 60 cm^-1 counted as 60): 494.0 J/(mol K)
Rotational constants (GHz): 1.069, 0.225, 0.219

**C1N[C@H]2OC[C@H]2S1, C4H7NOS**

14
C1N[C@H]2OC[C@H]2S1
C -0.4258 0.3665 0.8294
C -0.2422 -1.6471 -0.3229
H -1.0765 0.9454 1.4836
H 2.0275 0.6710 -0.6763
H 1.4772 2.2372 -0.0058
S -0.4411 -0.4730 -1.7310
C -0.1916 0.9108 -0.6178
H -0.7504 -2.5770 -0.5569
N -0.8005 -1.0097 0.8466
H -0.7784 1.7642 -0.9409
H 0.8162 -1.8325 -0.1638
O 0.9609 0.5482 1.1380
C 1.2342 1.1818 -0.1330
H -1.8094 -1.0858 0.8508

Vibrational wavenumbers, cm⁻¹: 110, 226, 336, 477, 481, 606, 692, 724, 753, 830, 885, 936, 968, 999, 1015, 1053, 1072, 1160, 1162, 1175, 1218, 1250, 1270, 1295, 1345, 1393, 1470, 1497, 1526, 3048, 3088, 3095, 3109, 3138, 3163, 3542
Zero-point energy: 71.6 kcal/mol
Entropy at 298.15 K (vibrations below 60 cm^-1 counted as 60): 326.1 J/(mol K)
Rotational constants (GHz): 3.654, 2.493, 1.817

**C1N[C@H]2OC[C@@H]2S1, C4H7NOS**

14
C1N[C@H]2OC[C@@H]2S1
H 0.1175 -2.3305 -1.6901
H -0.8697 2.0277 1.2582
H 1.6804 0.7173 0.7309
C -0.2635 -1.3518 -1.4216
C 0.1873 0.3795 -0.5697
H -1.2187 -1.1367 -1.8995
S -1.1986 -0.4071 1.4337
O 0.7147 -0.2908 -1.7278
C -0.1550 1.2338 1.4447
H 0.7358 -1.3907 0.4404
H 0.2988 1.3466 2.4220
N 0.8603 1.2093 0.3921
H -0.7142 0.9229 -0.8739
C -0.1753 -0.9295 0.0607

Vibrational wavenumbers, cm⁻¹: 183, 283, 320, 399, 437, 534, 579, 649, 786, 853, 883, 954, 984, 1032, 1048, 1068, 1096, 1166, 1172, 1179, 1261, 1271, 1287, 1335, 1354, 1411, 1489, 1500, 1520, 3014, 3068, 3074, 3108, 3167, 3182, 3498
Zero-point energy: 71.7 kcal/mol
Entropy at 298.15 K (vibrations below 60 cm^-1 counted as 60): 324.4 J/(mol K)
Rotational constants (GHz): 3.999, 2.180, 1.517

**C1N[C@H]2OCO[C@H]2O1, C4H7NO3**

15
C1N[C@H]2OCO[C@H]2O1
C -0.0640 -1.1525 -0.3727
H -2.5279 0.4198 0.8609
C 0.0709 0.2255 -1.0466
H 0.1728 0.2123 -2.1270
O 1.2911 0.7463 -0.5138
H 2.7815 -0.1619 0.5551
H -1.0216 1.9026 -0.6492
C -1.4609 0.3526 0.6648
N -1.1258 0.8981 -0.6411
O 1.1816 -1.3798 0.2215
H -0.2782 -1.9972 -1.0174
O -1.1149 -1.0141 0.5535
H 1.3029 0.2383 1.4923
C 1.6974 -0.1086 0.5320
H -0.9048 0.8185 1.4878

Vibrational wavenumbers, cm⁻¹: 82, 204, 241, 430, 519, 584, 671, 749, 814, 884, 920, 946, 979, 1008, 1020, 1041, 1109, 1140, 1156, 1175, 1197, 1228, 1237, 1295, 1336, 1366, 1377, 1416, 1430, 1454, 1553, 1571, 2979, 3014, 3112, 3135, 3138, 3158, 3573
Zero-point energy: 77.5 kcal/mol
Entropy at 298.15 K (vibrations below 60 cm^-1 counted as 60): 331.6 J/(mol K)
Rotational constants (GHz): 3.679, 2.448, 1.900

**C1N[C@H]2SCC[C@@H]2O1, C5H9NOS**

17
C1N[C@H]2SCC[C@@H]2O1
H -1.7490 1.1239 2.3142
C -0.0054 0.9142 -0.2922
H -0.4586 -1.4011 -1.5259
S 1.6739 0.9650 -0.9283
N -0.4953 1.7945 0.7564
H 0.3702 -2.4505 -0.3644
H -0.7161 0.9653 -1.1204
H 1.8318 -1.0885 -2.2298
C 1.6408 -0.8793 -1.1816
H 0.2128 1.8408 1.4819
O -1.3987 -0.4078 0.9232
C -0.1082 -0.4420 0.3576
H -2.5392 1.2875 0.7217
H 2.4482 -1.3022 -0.5886
C -1.6276 0.9991 1.2403
C 0.2707 -1.4261 -0.7167
H 0.6494 -0.4928 1.1527

Vibrational wavenumbers, cm⁻¹: 114, 164, 223, 322, 372, 470, 484, 588, 665, 711, 824, 840, 894, 933, 940, 966, 1019, 1043, 1074, 1122, 1142, 1168, 1183, 1206, 1231, 1262, 1288, 1312, 1341, 1370, 1393, 1430, 1456, 1494, 1512, 1534, 2966, 3044, 3068, 3071, 3082, 3123, 3126, 3143, 3492
Zero-point energy: 90.4 kcal/mol
Entropy at 298.15 K (vibrations below 60 cm^-1 counted as 60): 347.6 J/(mol K)
Rotational constants (GHz): 3.263, 1.594, 1.137

**C1N[C@H]2c3nn[nH]c3CC[C@@H]2S1, C7H10N4S**

22
C1N[C@H]2c3nn[nH]c3CC[C@@H]2S1
H -1.0852 1.8506 0.6914
H -0.1894 -2.5252 -0.1060
N 2.7744 0.9428 -0.5222
H -2.2763 -3.1069 0.5605
H 0.6558 2.8896 -0.6227
C -1.8870 -2.1774 0.9627
C 1.2165 -0.2618 0.3016
N -0.4578 -2.0821 0.7649
N 3.3587 -0.1322 0.0448
H -0.8365 -0.4118 -1.3154
N 2.4098 -0.8650 0.5529
H -0.4007 -0.2462 1.6796
H 3.3540 1.6302 -0.9696
H -2.1259 -2.1036 2.0201
C 1.4323 0.9053 -0.3883
C 0.4063 1.8640 -0.8967
H -1.7552 1.9510 -0.9307
C -0.1576 -0.6674 0.6975
C -0.9775 1.4817 -0.3305
S -2.7227 -0.7238 0.1205
C -1.1139 -0.0338 -0.3264
H 0.3781 1.8219 -1.9881

Vibrational wavenumbers, cm⁻¹: 76, 124, 167, 223, 250, 273, 340, 370, 423, 462, 501, 557, 573, 661, 673, 704, 724, 794, 814, 852, 902, 946, 971, 983, 1025, 1044, 1059, 1085, 1110, 1134, 1176, 1188, 1202, 1233, 1253, 1268, 1293, 1302, 1327, 1336, 1361, 1378, 1385, 1399, 1480, 1489, 1503, 1507, 1535, 1629, 3004, 3019, 3036, 3050, 3082, 3084, 3108, 3153, 3512, 3665
Zero-point energy: 112.6 kcal/mol
Entropy at 298.15 K (vibrations below 60 cm^-1 counted as 60): 401.0 J/(mol K)
Rotational constants (GHz): 1.764, 0.635, 0.481